Tautomeric equilibria (calculated, gas phase, 298.15 K, from a machine-learned potential, ±0.7 kcal/mol)

| tautomer A | tautomer B | ΔH (A to B) (kcal/mol) | ΔG (A to B) (kcal/mol) |
| --- | --- | --- | --- |
| CCc1cccc(Nc2nsc(C(C)C)n2)c1 | CCc1cccc(N=C2NSC(=C(C)C)N2)c1 | 28.9 | 27.4 |
| CCc1cccc(Nc2nsc(C(C)C)n2)c1 | CCc1cccc(NC2=NSC(=C(C)C)N2)c1 | 22.2 | 20.7 |
| CCc1cccc(Nc2nsc(C(C)C)n2)c1 | CCc1cccc(NC2=NC(=C(C)C)SN2)c1 | 23.5 | 22.7 |
| CCc1cccc(Nc2nsc(C(C)C)n2)c1 | CCc1cccc(N=c2nc(C(C)C)s[nH]2)c1 | 20.8 | 20.3 |
| CCc1cccc(Oc2c[nH]cc2CCO)n1 | CC=C1C=CC=C(Oc2c[nH]cc2CCO)N1 | 26.3 | 24.9 |
| CCc1cccc(S(N)(=O)=O)c1NC(=O)c1cnnc2scnc12 | CCc1cccc(S(N)(=O)=O)c1N=C(O)c1cnnc2scnc12 | 10.8 | 10.4 |